Calculated conformers of C=C/C=C(/Cl)C(=O)C(C)=O (isolated molecules, atoms numbered as in the SMILES, hydrogens last, ±0.1 kcal/mol):

| conformer | shape | relative energy (kcal/mol) |
| --- | --- | --- |
| 1 | C1-C2-C3-C4 180°; C3-C4-C6-O7 30°; C4-C6-C8-C9 -134° | 0.00 |
| 2 | C1-C2-C3-C4 -180°; C3-C4-C6-O7 150°; C4-C6-C8-C9 147° | 1.71 |
| 3 | C1-C2-C3-C4 -47°; C3-C4-C6-O7 142°; C4-C6-C8-C9 153° | 2.81 |